One bond to hydrogen stretched or pressed: computed positions (Å) and forces (meV/Å, ±9); atoms in the order of the SMILES, hydrogens last

molecule	bond	relaxed length (Å)	length (Å)	force on H, away from its neighbour (meV/Å)	energy above the relaxed shape (meV)
C#CC/C(=N\CC)OC	C9–H20	1.088	1.001	3718	147
C=C[C@@H](O/C=C/OC(C)=O)S(C)(=O)=O	C5–H19	1.081	0.995	3874	152
OC/C=C/[C@@H]1C[C@H]1S	C3–H12	1.086	1.302	-4114	546
Cc1cccnc1C(C)(C)C	C10–H22	1.085	0.998	3837	154
Cl/C=C/c1ccc(Cl)cc1	C9–H15	1.079	0.950	6714	382
O=[N+]([O-])c1ccc(/N=C\C=C\[SiH3])cc1	Si12–H21	1.474	1.916	-3213	981
CC(=O)/C=C\C=N\C1CC1	C9–H19	1.078	0.949	6697	381
CC(=O)OC1=C[C@@H](CF)C1	C10–H18	1.090	1.416	-4436	987

C#CC/C(=N\CC)OC

Positions:
C1 0.054 -0.491 -3.025
C2 -0.008 0.373 -2.188
C3 -0.081 1.406 -1.155
C4 0.376 0.898 0.200
N5 -0.183 0.061 0.962
C6 -1.421 -0.579 0.555
C7 -1.196 -2.069 0.364
O8 1.539 1.490 0.540
C9 2.085 1.080 1.792
H10 0.112 -1.247 -3.767
H11 -1.106 1.770 -1.079
H12 0.551 2.246 -1.430
H13 -2.146 -0.420 1.355
H14 -1.846 -0.155 -0.360
H15 -0.489 -2.241 -0.447
H16 -2.132 -2.569 0.119
H17 -0.792 -2.508 1.274
H18 3.006 1.643 1.904
H19 1.393 1.303 2.600
H20 2.267 0.096 1.787

Forces:
C1 2 -16 -20
C2 -1 24 35
C3 -17 -32 -10
C4 14 17 -6
N5 -8 -11 8
C6 -9 3 1
C7 16 20 -8
O8 -37 63 -84
C9 -593 3456 79
H10 0 5 4
H11 2 -2 -2
H12 16 20 -3
H13 2 -3 3
H14 7 -2 3
H15 -4 -6 8
H16 -11 -9 0
H17 5 -5 -3
H18 -37 51 7
H19 -15 83 23
H20 671 -3657 -35

C=C[C@@H](O/C=C/OC(C)=O)S(C)(=O)=O

Positions:
C1 2.342 -2.321 -0.876
C2 1.249 -2.213 -1.627
C3 0.197 -1.176 -1.405
O4 0.541 -0.327 -0.345
C5 -0.522 0.231 0.333
C6 -0.401 0.432 1.639
O7 -1.432 1.069 2.297
C8 -1.267 1.273 3.633
C9 -2.481 1.935 4.205
O10 -0.284 0.947 4.237
S11 -0.054 -0.196 -2.918
C12 1.492 0.622 -3.137
O13 -1.048 0.796 -2.623
O14 -0.259 -1.124 -3.991
H15 2.522 -1.653 -0.048
H16 3.068 -3.094 -1.078
H17 1.064 -2.879 -2.459
H18 -0.785 -1.640 -1.260
H19 -1.310 0.513 -0.206
H20 0.456 0.154 2.230
H21 -3.321 1.244 4.157
H22 -2.287 2.207 5.237
H23 -2.739 2.813 3.618
H24 2.257 -0.112 -3.370
H25 1.727 1.172 -2.230
H26 1.342 1.304 -3.970

Forces:
C1 23 -42 -9
C2 -22 -1 -22
C3 3 10 -4
O4 71 -35 6
C5 2940 -1013 2088
C6 27 -18 -17
O7 9 -19 -35
C8 -9 5 33
C9 4 7 22
O10 -1 1 -3
S11 9 -4 27
C12 18 2 -14
O13 -8 9 26
O14 -7 -21 -37
H15 1 18 13
H16 -10 16 1
H17 4 10 16
H18 2 2 7
H19 -3065 1075 -2111
H20 18 -6 23
H21 9 9 -2
H22 -8 -7 -22
H23 2 -4 3
H24 -6 -1 10
H25 -4 4 7
H26 -1 0 -7

OC/C=C/[C@@H]1C[C@H]1S

Positions:
O1 2.826 0.750 -2.329
C2 1.706 1.358 -1.697
C3 0.856 0.357 -0.984
C4 0.597 0.416 0.323
C5 -0.253 -0.529 1.080
C6 -1.226 -1.445 0.400
C7 -1.740 -0.265 1.175
S8 -2.491 -0.489 2.773
H9 3.310 0.266 -1.657
H10 1.148 1.834 -2.503
H11 2.024 2.140 -1.001
H12 0.390 -0.621 -1.706
H13 1.024 1.233 0.900
H14 0.184 -0.912 1.992
H15 -1.373 -2.421 0.835
H16 -1.312 -1.395 -0.675
H17 -2.101 0.576 0.602
H18 -3.647 -1.014 2.347

Forces:
O1 19 26 34
C2 -38 -181 -225
C3 -1299 -2678 -1980
C4 -114 -227 -145
C5 -34 -36 0
C6 3 19 14
C7 7 -25 34
S8 -13 3 -8
H9 -23 9 -25
H10 10 -4 18
H11 -21 -18 49
H12 1495 3093 2263
H13 15 1 -51
H14 6 7 6
H15 -1 -3 6
H16 -9 -3 23
H17 -9 15 -15
H18 10 3 3

Cc1cccnc1C(C)(C)C

Positions:
C1 -1.780 -1.464 -0.164
C2 -0.975 -0.451 -0.935
C3 -1.360 -0.203 -2.250
C4 -0.669 0.704 -3.039
C5 0.408 1.353 -2.465
N6 0.799 1.140 -1.208
C7 0.143 0.261 -0.441
C8 0.674 0.145 0.994
C9 -0.292 0.864 1.944
C10 0.860 -1.313 1.434
C11 2.037 0.828 1.111
H12 -2.021 -1.135 0.842
H13 -2.717 -1.653 -0.686
H14 -1.251 -2.412 -0.083
H15 -2.215 -0.731 -2.652
H16 -0.961 0.902 -4.060
H17 0.986 2.077 -3.024
H18 0.070 0.780 2.971
H19 -0.352 1.922 1.690
H20 -1.298 0.451 1.909
H21 1.437 -1.331 2.359
H22 -0.002 -1.783 1.613
H23 1.414 -1.880 0.685
H24 1.983 1.879 0.844
H25 2.384 0.738 2.142
H26 2.770 0.358 0.456

Forces:
C1 40 1 14
C2 -10 21 -13
C3 27 3 -6
C4 -20 -10 -4
C5 -6 0 -8
N6 -6 -3 12
C7 1 -1 1
C8 60 21 -20
C9 10 -17 18
C10 3127 1656 -643
C11 2 32 27
H12 3 5 24
H13 -4 3 4
H14 10 -16 5
H15 -6 0 -4
H16 6 1 14
H17 3 -2 -2
H18 -4 7 -9
H19 -1 7 -8
H20 -6 -4 1
H21 63 30 -14
H22 -3343 -1774 635
H23 55 46 -1
H24 7 -6 5
H25 -10 4 -27
H26 1 -3 -5

Cl/C=C/c1ccc(Cl)cc1

Positions:
Cl1 -1.061 -2.617 3.482
C2 -1.016 -1.412 2.252
C3 -0.026 -1.350 1.361
C4 0.091 -0.362 0.284
C5 -0.846 0.654 0.066
C6 -0.686 1.562 -0.969
C7 0.422 1.460 -1.803
Cl8 0.624 2.594 -3.092
C9 1.367 0.463 -1.612
C10 1.192 -0.439 -0.570
H11 -1.857 -0.737 2.287
H12 0.766 -2.085 1.426
H13 -1.711 0.747 0.706
H14 -1.411 2.345 -1.134
H15 2.119 0.405 -2.189
H16 1.927 -1.219 -0.417

Forces:
Cl1 -4 7 -1
C2 12 -16 0
C3 -13 2 9
C4 39 -70 25
C5 -9 46 -27
C6 -7 23 -25
C7 -98 -34 129
Cl8 10 -4 -10
C9 -5164 440 3915
C10 -78 26 46
H11 -2 5 -4
H12 -5 4 -1
H13 -9 -3 6
H14 0 -7 8
H15 5326 -430 -4065
H16 -2 8 -7

O=[N+]([O-])c1ccc(/N=C\C=C\[SiH3])cc1

Positions:
O1 2.823 0.542 4.046
N2 1.659 0.201 3.892
O3 0.789 0.290 4.747
C4 1.279 -0.354 2.592
C5 -0.036 -0.745 2.386
C6 -0.392 -1.263 1.151
C7 0.563 -1.385 0.137
N8 0.223 -1.970 -1.094
C9 -0.434 -1.298 -1.960
C10 -0.861 0.098 -1.862
C11 -1.560 0.687 -2.849
Si12 -2.101 2.467 -2.795
C13 1.885 -1.005 0.376
C14 2.246 -0.475 1.604
H15 -0.755 -0.637 3.182
H16 -1.408 -1.581 0.963
H17 -0.691 -1.813 -2.884
H18 -0.584 0.647 -0.970
H19 -1.802 0.078 -3.717
H20 -1.628 3.056 -1.529
H21 -4.011 2.580 -2.899
H22 -1.524 3.196 -3.939
H23 2.618 -1.125 -0.408
H24 3.258 -0.162 1.808

Forces:
O1 7 4 -4
N2 9 -12 -9
O3 -20 3 10
C4 12 2 -18
C5 40 11 0
C6 -7 -7 -38
C7 -8 11 53
N8 -25 13 -36
C9 30 -24 -14
C10 -19 39 17
C11 -131 63 -54
Si12 -2782 56 -129
C13 -22 11 10
C14 -9 -7 5
H15 -17 -1 16
H16 9 0 1
H17 -1 2 11
H18 -3 6 29
H19 -14 14 -2
H20 -121 2 -15
H21 3203 -192 170
H22 -144 10 -3
H23 13 -2 -6
H24 -3 -3 4

CC(=O)/C=C\C=N\C1CC1

Positions:
C1 2.216 3.358 1.641
C2 1.587 2.087 1.128
O3 2.200 1.037 1.115
C4 0.189 2.224 0.649
C5 -0.575 1.252 0.116
C6 -0.204 -0.137 -0.111
N7 -1.082 -0.916 -0.626
C8 -0.698 -2.264 -0.839
C9 -1.310 -2.941 -2.037
C10 -1.785 -3.293 -0.664
H11 2.220 4.114 0.855
H12 1.626 3.755 2.468
H13 3.230 3.159 1.971
H14 -0.242 3.213 0.743
H15 -1.585 1.494 -0.192
H16 0.795 -0.467 0.161
H17 0.313 -2.544 -0.560
H18 -1.954 -2.325 -2.646
H19 -0.770 -3.566 -2.505
H20 -1.498 -4.246 -0.248
H21 -2.745 -2.913 -0.354

Forces:
C1 23 -29 0
C2 -3 12 -5
O3 3 -2 0
C4 3 8 0
C5 19 -28 5
C6 -12 15 2
N7 4 -12 10
C8 -71 18 19
C9 -3723 4316 3142
C10 -29 66 31
H11 -4 7 -5
H12 -6 9 10
H13 -9 4 -2
H14 -3 8 2
H15 -13 4 -7
H16 7 0 1
H17 2 -7 -11
H18 -33 42 73
H19 3824 -4424 -3265
H20 12 -11 -10
H21 7 1 7

CC(=O)OC1=C[C@@H](CF)C1

Positions:
C1 1.928 -1.792 2.583
C2 1.349 -1.485 1.239
O3 1.367 -2.195 0.275
O4 0.775 -0.244 1.248
C5 0.210 0.222 0.097
C6 0.047 -0.189 -1.167
C7 -0.677 1.099 -1.536
C8 -2.116 0.916 -1.927
F9 -2.742 2.153 -2.029
C10 -0.456 1.553 -0.056
H11 1.147 -1.750 3.339
H12 2.674 -1.042 2.838
H13 2.379 -2.777 2.563
H14 0.315 -1.072 -1.719
H15 -0.162 1.727 -2.263
H16 -2.648 0.335 -1.171
H17 -2.207 0.420 -2.894
H18 -1.648 1.744 0.685
H19 0.194 2.418 0.065

Forces:
C1 -2 -9 10
C2 -6 2 -20
O3 2 4 4
O4 -9 20 -21
C5 -221 98 290
C6 -48 45 -37
C7 -224 38 75
C8 -68 -12 3
F9 30 -39 -21
C10 -3008 246 1828
H11 -3 2 -8
H12 6 7 3
H13 0 -6 0
H14 37 38 6
H15 -7 24 10
H16 34 17 -10
H17 1 17 1
H18 3749 -573 -2301
H19 -261 78 191